## Tautomers (computed, isolated molecules, 298.15 K, machine-learned potential, ±2 kJ/mol)

tautomer A: tautomer B | ΔH (A to B) (kJ/mol) | ΔG (A to B) (kJ/mol) | B at equilibrium (%)
CS(=O)(=O)C(O)=CC(=O)CC1CO1: CS(=O)(=O)C(=O)C=C(O)CC1CO1 | -10 | -10 | 98
CS(=O)(=O)C(O)=CC(=O)CC1CO1: CS(=O)(=O)C(O)=CC(O)=CC1CO1 | 31 | 33 | <1
CS(=O)(=O)C(O)=CC(=O)CC1CO1: CS(=O)(=O)C(=O)CC(=O)CC1CO1 | -1 | -3 | 76
CS(=O)(=O)C(O)=CC(=O)CC1CO1: CS(=O)(=O)C(=O)CC(O)=CC1CO1 | 19 | 19 | <1